**Bonds broken and formed (computed, gas phase, 298.15 K, bond dissociation enthalpies in kcal/mol, ±0.5 kcal/mol)**

C#CCC(O)C(C)=O + ClCl → C#CCC(O)Cl + CC(=O)Cl
Broken: C-C in C#CCC(O)C(C)=O 81.2, Cl-Cl in ClCl 57.8
Formed: C-Cl in C#CCC(O)Cl 83.7, C-Cl in CC(=O)Cl 84.2
ΔH = 139.0 - 167.9 = -28.9 kcal/mol

C=C(C)C(O)C(=O)CO + C → CC(O)C(=O)CO + C=CC
Broken: C-C in C=C(C)C(O)C(=O)CO 80.9, C-H in C 104.7
Formed: C-C in CC(O)C(=O)CO 72.4, C-H in C=CC 107.6
ΔH = 185.6 - 180.0 = 5.6 kcal/mol

CC(=O)C(N)O + N → CC(N)=O + NCO
Broken: C-C in CC(=O)C(N)O 81.1, N-H in N 107.2
Formed: C-N in CC(N)=O 98.0, C-H in NCO 94.6
ΔH = 188.3 - 192.6 = -4.3 kcal/mol

CC(=O)C(O)C#N + BrBr → N#CC(O)C(=O)Br + CBr
Broken: C-C in CC(=O)C(O)C#N 90.6, Br-Br in BrBr 46.0
Formed: C-Br in N#CC(O)C(=O)Br 68.9, C-Br in CBr 70.2
ΔH = 136.6 - 139.1 = -2.5 kcal/mol

CC(=O)C(O)C(=O)O + [H][H] → O + CC(=O)CC(=O)O
Broken: O-C in CC(=O)C(O)C(=O)O 88.6, H-H in [H][H] 104.1
Formed: O-H in O 118.6, C-H in CC(=O)CC(=O)O 91.2
ΔH = 192.7 - 209.8 = -17.1 kcal/mol